Geometry and vibrations of CC(=O)Nc1cc(O[C@H]2c3c(Cl)ncnc3CO[C@H]2CN)ccn1, C15H16ClN5O3 (computed, gas phase, Å, at the energy minimum)

40
CC(=O)Nc1cc(O[C@H]2c3c(Cl)ncnc3CO[C@H]2CN)ccn1
C -0.2914 0.8318 -5.6061
C -0.4581 0.5740 -4.1296
O -0.1350 -0.4870 -3.6266
N -0.9684 1.6257 -3.4228
C -1.3185 1.6659 -2.0629
C -0.7062 0.8534 -1.1074
C -1.1635 0.9765 0.1991
O -0.7278 0.2397 1.2470
C 0.5750 -0.3612 1.2344
C 1.1962 -0.0002 2.5523
C 1.7795 1.2328 2.8366
Cl 1.8142 2.4529 1.6171
N 2.3169 1.5375 4.0002
C 2.2610 0.5765 4.9288
N 1.7200 -0.6271 4.8019
C 1.1822 -0.9026 3.6080
C 0.5698 -2.2651 3.4388
O -0.2115 -2.3760 2.2725
C 0.4787 -1.8792 1.1418
C -0.1967 -2.3642 -0.1258
N 0.7032 -2.0963 -1.2411
C -2.1731 1.8952 0.4921
C -2.6685 2.6675 -0.5380
N -2.2615 2.5680 -1.8083
H -0.6456 -0.0395 -6.1494
H 0.7707 0.9489 -5.8144
H -0.8169 1.7194 -5.9493
H -1.3671 2.3899 -3.9423
H 0.0646 0.1556 -1.3917
H 1.1669 0.0250 0.4061
H 2.7019 0.8167 5.8863
H 1.3803 -3.0058 3.4334
H -0.0738 -2.4741 4.2900
H 1.5099 -2.2643 1.1407
H -1.1329 -1.8253 -0.2702
H -0.4480 -3.4190 0.0068
H 0.2135 -1.8974 -2.1026
H 1.3251 -2.8742 -1.4046
H -2.5312 1.9983 1.5046
H -3.4339 3.4072 -0.3454

Vibrational wavenumbers, cm⁻¹: 22, 30, 33, 45, 54, 74, 90, 106, 121, 140, 157, 168, 198, 220, 226, 241, 259, 274, 311, 331, 341, 368, 376, 431, 438, 449, 473, 494, 514, 537, 552, 570, 577, 587, 647, 651, 659, 688, 699, 743, 761, 785, 817, 833, 841, 863, 900, 921, 938, 964, 981, 983, 986, 994, 1012, 1020, 1042, 1046, 1055, 1060, 1097, 1116, 1127, 1154, 1177, 1200, 1216, 1221, 1248, 1254, 1274, 1275, 1294, 1309, 1320, 1328, 1346, 1368, 1376, 1379, 1399, 1408, 1412, 1429, 1467, 1474, 1479, 1486, 1493, 1506, 1516, 1556, 1598, 1614, 1622, 1649, 1678, 1754, 2961, 2986, 3033, 3060, 3101, 3106, 3122, 3140, 3159, 3183, 3200, 3224, 3234, 3523, 3614, 3624
Zero-point energy: 195.3 kcal/mol
Entropy at 298.15 K (vibrations below 60 cm^-1 counted as 60): 637.5 J/(mol K)
Rotational constants (GHz): 0.384, 0.144, 0.125